# Reaction enthalpies from bond strengths, calculated (isolated molecules, 298.15 K, bond dissociation enthalpies in kcal/mol, machine-learned potential, ±0.5 kcal/mol)

CC#CCOC(=O)C=CCl + chlorine, ClCl → hydrogen chloride, Cl + O=C(C=CCl)OCC#CCCl
Broken: H-C in CC#CCOC(=O)C=CCl 91.5, Cl-Cl in chlorine, ClCl 57.8
Formed: H-Cl in hydrogen chloride, Cl 103.0, C-Cl in O=C(C=CCl)OCC#CCCl 69.8
ΔH = 149.3 - 172.8 = -23.5 kcal/mol

CC#CCOC(=O)C=COC + ammonia, N → COC=CN + CC#CCOC=O
Broken: C-C in CC#CCOC(=O)C=COC 109.1, N-H in ammonia, N 107.2
Formed: C-N in COC=CN 100.0, C-H in CC#CCOC=O 99.0
ΔH = 216.3 - 199.0 = 17.3 kcal/mol